Enthalpies of isomers of C10H13F3N4O5 (calculated, gas phase, 298.15 K, ±0.3 kcal/mol)

isomer: enthalpy above the lowest of these (kcal/mol)
CC(=O)N(c1noc(C(F)(F)F)n1)[C@@](N)(C(C)=O)[C@H](O)CO: 0.0
CC(=O)N(c1noc(C(F)(F)F)n1)[C@@](N)(C(C)=O)[C@@H](O)CO: 0.7